Relaxed molecules, computed positions (bohr). Atoms in no particular order

Positions:
H1 -2.032 -4.219 1.191
H2 -3.992 0.130 -0.578
O3 3.924 4.178 3.005
H4 -4.544 -0.262 -4.948
C5 -1.310 -2.318 1.491
H6 3.870 0.884 -0.186
C7 2.484 2.122 3.371
C8 2.211 0.581 0.990
H9 3.898 5.113 4.572
C10 -0.133 1.591 -0.434
H11 -2.058 -1.581 3.263
H12 -2.048 -1.635 -6.733
H13 2.366 -2.814 3.327
O14 -0.366 3.686 -1.282
O15 -1.558 -1.826 -2.958
H16 2.359 -3.364 0.028
H17 -1.626 1.364 -5.272
O18 1.500 1.626 5.361
C19 -2.496 -0.494 -5.087
C20 1.591 -2.190 1.529
C21 -2.050 -0.570 -0.643

Bonds of each atom but hydrogen, with their lengths:
O3: C7 2.537, H9 1.825
C5: H1 2.056, H11 2.060, C20 2.904, C21 2.856
C7: O3 2.537, C8 2.849, O18 2.275
C8: H6 2.056, C7 2.849, C10 2.923, C20 2.890
C10: C8 2.923, O14 2.272, C21 2.896
O14: C10 2.272
O15: C19 2.681, C21 2.679
O18: C7 2.275
C19: H4 2.066, H12 2.052, O15 2.681, H17 2.060
C20: C5 2.904, C8 2.890, H13 2.055, H16 2.055
C21: H2 2.065, C5 2.856, C10 2.896, O15 2.679

Double bonds: C7=O18, C10=O14

C8 [C@H]: H6, C7, C10 anticlockwise seen from C20

SMILES: CO[C@H]1CC[C@H](C(=O)O)C1=O

Atoms in the order of the SMILES: C19, O15, C21, C5, C20, C8, C7, O18, O3, C10, O14


Positions:
H1 -2.380 -6.441 -2.465
C2 3.102 -3.879 -4.572
F3 1.143 -7.726 -5.577
C4 1.379 1.018 2.836
O5 -5.843 4.427 4.189
C6 1.082 1.303 -0.031
C7 0.332 3.497 3.916
O8 -2.598 3.106 -2.178
H9 0.254 -0.575 3.488
C10 -1.914 4.163 2.230
C11 1.093 -1.098 -1.541
H12 -0.189 3.374 5.902
H13 2.591 2.542 -0.727
H14 3.334 0.696 3.385
H15 -2.429 -2.432 -0.016
H16 4.617 -4.322 -5.864
C17 -0.872 -2.838 -1.280
H18 1.724 5.003 3.721
C19 -0.869 -5.082 -2.638
O20 -4.446 0.714 3.145
H21 4.591 -0.300 -3.426
C22 3.064 -1.639 -3.196
C23 1.128 -5.558 -4.258
C24 -1.329 2.859 -0.319
N25 -4.278 3.021 3.260
H26 -2.297 6.164 2.016

Bonds of each atom but hydrogen, with their lengths:
C2: H16 2.040, C22 2.629, C23 2.610
F3: C23 2.538
C4: C6 2.896, C7 2.900, H9 2.056, H14 2.056
O5: N25 2.300
C6: C4 2.896, C11 2.836, H13 2.073, C24 2.884
C7: C4 2.900, C10 2.886, H12 2.057, H18 2.060
O8: C24 2.264
C10: C7 2.886, C24 2.922, N25 2.820, H26 2.049
C11: C6 2.836, C17 2.638, C22 2.630
C17: C11 2.638, H15 2.046, C19 2.623
C19: H1 2.040, C17 2.623, C23 2.615
O20: N25 2.316
C22: C2 2.629, C11 2.630, H21 2.044
C23: C2 2.610, F3 2.538, C19 2.615
C24: C6 2.884, O8 2.264, C10 2.922
N25: O5 2.300, C10 2.820, O20 2.316

Double bonds: O8=C24, O20=N25
Aromatic bonds: C2:C22, C2:C23, C11:C17, C11:C22, C17:C19, C19:C23

C10 [C@@H]: H26, N25, C7 clockwise seen from C24

SMILES: O=C1[C@@H]([N+](=O)[O-])CC[C@H]1c1ccc(F)cc1

Atoms in the order of the SMILES: O8, C24, C10, N25, O20, O5, C7, C4, C6, C11, C22, C2, C23, F3, C19, C17


Positions:
C1 1.889 0.469 2.942
H2 4.228 -2.236 4.680
H3 3.089 2.406 -1.744
H4 -3.813 1.277 -2.376
O5 -4.109 -2.546 -1.515
C6 0.087 1.241 0.946
H7 -1.628 2.125 1.637
C8 1.065 2.351 -1.499
C9 -2.763 -0.494 -2.599
H10 -2.651 -0.907 -4.612
H11 2.418 -3.349 1.912
H12 0.037 3.916 -2.316
H13 -4.039 -2.348 0.285
H14 1.056 -1.810 -1.736
C15 2.897 -1.826 3.188
H16 2.410 1.928 4.284
C17 -0.176 -0.200 -1.484

Bonds of each atom but hydrogen, with their lengths:
C1: C6 2.798, C15 2.519, H16 2.050
O5: C9 2.683, H13 1.812
C6: C1 2.798, H7 2.049, C8 2.858, C17 2.837
C8: H3 2.040, C6 2.858, H12 2.043, C17 2.837
C9: H4 2.071, O5 2.683, H10 2.058, C17 2.832
C15: C1 2.519, H2 2.041, H11 2.044
C17: C6 2.837, C8 2.837, C9 2.832, H14 2.043

Double bond: C1=C15

SMILES: C=C[C@H]1C[C@@H]1CO

Atoms in the order of the SMILES: C15, C1, C6, C8, C17, C9, O5


Positions:
C1 -2.303 0.842 0.109
H2 2.256 0.802 3.648
H3 0.413 4.310 -4.519
C4 3.246 2.576 3.457
H5 -5.034 -6.351 -2.378
C6 -0.052 -3.595 -1.509
H7 -2.752 -7.721 -0.386
C8 -3.638 -1.420 0.178
C9 0.175 0.911 -0.781
H10 0.844 -5.322 -2.141
C11 -2.535 -3.672 -0.632
H12 2.559 6.589 -2.947
H13 4.143 5.775 1.291
C14 1.612 3.329 -0.842
H15 3.218 -1.313 -2.260
C16 1.522 4.828 -2.885
H17 -3.184 2.572 0.750
H18 -5.561 -1.436 0.875
C19 -4.002 -6.104 -0.610
H20 5.452 4.722 5.313
O21 4.606 3.134 5.561
C22 1.290 -1.337 -1.581
H23 -5.373 -6.128 0.922
C24 3.104 4.007 1.373

Bonds of each atom but hydrogen, with their lengths:
C1: C8 2.627, C9 2.634, H17 2.044
C4: H2 2.041, O21 2.567, C24 2.532
C6: H10 2.046, C11 2.634, C22 2.628
C8: C1 2.627, C11 2.635, H18 2.045
C9: C1 2.634, C14 2.813, C22 2.634
C11: C6 2.634, C8 2.635, C19 2.840
C14: C9 2.813, C16 2.536, C24 2.755
C16: H3 2.042, H12 2.045, C14 2.536
C19: H5 2.062, H7 2.056, C11 2.840, H23 2.056
O21: C4 2.567, H20 1.816
C22: C6 2.628, C9 2.634, H15 2.044
C24: C4 2.532, H13 2.052, C14 2.755

Double bonds: C4=C24, C14=C16
Aromatic bonds: C1:C8, C1:C9, C6:C11, C6:C22, C8:C11, C9:C22

C24=C4 E: C14 and O21 on opposite sides

SMILES: C=C(/C=C/O)c1ccc(C)cc1

Atoms in the order of the SMILES: C16, C14, C24, C4, O21, C9, C1, C8, C11, C19, C6, C22


Positions:
C1 0.062 2.965 3.911
B2 0.838 -4.295 -6.790
H3 2.574 -1.242 -5.845
C4 0.956 2.280 1.364
H5 -2.377 -6.015 -4.606
O6 2.589 -2.490 -7.193
C7 -1.559 4.543 7.469
C8 -1.343 -2.997 -2.427
O9 1.834 0.238 -3.025
H10 0.074 1.346 9.687
C11 -0.281 2.385 7.980
C12 0.187 -0.755 -1.768
H13 0.670 3.846 0.064
O14 0.596 -6.235 -8.474
O15 0.729 1.395 5.838
H16 1.789 -6.069 -9.829
C17 -1.336 4.921 4.800
H18 -2.109 6.439 3.691
H19 2.950 1.776 1.363
C20 -1.065 -4.440 -4.495
O21 -0.480 0.123 0.504
H22 -2.530 5.714 8.815
H23 -2.771 -3.443 -1.033

Bonds of each atom but hydrogen, with their lengths:
C1: C4 2.785, O15 2.574, C17 2.563
B2: O6 2.547, O14 2.580, C20 2.985
C4: C1 2.785, H13 2.055, H19 2.057, O21 2.730
O6: B2 2.547, H3 1.837
C7: C11 2.560, C17 2.705, H22 2.031
C8: C12 2.793, C20 2.537, H23 2.045
O9: C12 2.298
C11: C7 2.560, H10 2.030, O15 2.567
C12: C8 2.793, O9 2.298, O21 2.525
O14: B2 2.580, H16 1.813
O15: C1 2.574, C11 2.567
C17: C1 2.563, C7 2.705, H18 2.033
C20: B2 2.985, H5 2.053, C8 2.537
O21: C4 2.730, C12 2.525

Double bonds: C8=C20, O9=C12
Aromatic bonds: C1:O15, C1:C17, C7:C11, C7:C17, C11:O15

C8=C20 Z: C12 and B2 on the same side

SMILES: O=C(/C=C\B(O)O)OCc1ccco1

Atoms in the order of the SMILES: O9, C12, C8, C20, B2, O14, O6, O21, C4, C1, C17, C7, C11, O15


Positions:
C1 0.310 -0.780 0.291
H2 -3.851 3.951 0.022
H3 -1.341 -1.360 3.928
H4 -2.889 -2.938 1.473
C5 -1.031 -2.410 2.184
H6 0.063 -4.102 2.580
H7 1.651 2.810 -2.848
O8 -3.187 2.361 0.593
H9 5.122 -1.019 -2.678
O10 0.067 3.449 -2.224
O11 3.615 -0.094 -2.286
N12 2.415 -1.687 -0.500
B13 -0.942 1.820 -0.534

Bonds of each atom but hydrogen, with their lengths:
C1: C5 2.835, N12 2.425, B13 3.001
C5: C1 2.835, H3 2.059, H4 2.058, H6 2.053
O8: H2 1.815, B13 2.570
O10: H7 1.818, B13 2.555
O11: H9 1.811, N12 2.677
N12: C1 2.425, O11 2.677
B13: C1 3.001, O8 2.570, O10 2.555

Double bond: C1=N12

C1=N12 E: C5 and O11 on opposite sides

SMILES: C/C(=N/O)B(O)O

Atoms in the order of the SMILES: C5, C1, N12, O11, B13, O10, O8


Positions:
H1 -2.317 2.050 0.045
C2 3.081 0.222 -0.229
O3 -4.563 -4.413 -1.690
P4 -1.832 -4.945 -0.642
C5 2.029 -2.016 -0.708
C6 1.729 6.620 1.019
H7 3.083 -3.728 -1.048
H8 2.651 8.390 1.388
O9 -2.316 -5.162 2.284
O10 -0.570 -2.242 -0.888
O11 3.274 4.610 0.644
H12 -2.226 -6.887 2.845
C13 -0.720 3.273 0.313
H14 -4.663 -4.668 -3.484
H15 -2.345 7.131 1.059
C16 -0.729 5.919 0.840
C17 1.757 2.562 0.210
H18 5.120 0.296 -0.171
O19 -0.441 -7.018 -1.791

Bonds of each atom but hydrogen, with their lengths:
C2: C5 2.519, C17 2.724, H18 2.041
O3: P4 2.973, H14 1.815
P4: O3 2.973, O9 2.974, O10 2.993, O19 2.748
C5: C2 2.519, H7 2.039, O10 2.615
C6: H8 2.030, O11 2.563, C16 2.562
O9: P4 2.974, H12 1.816
O10: P4 2.993, C5 2.615
O11: C6 2.563, C17 2.585
C13: H1 2.029, C16 2.698, C17 2.579
C16: C6 2.562, C13 2.698, H15 2.032
C17: C2 2.724, O11 2.585, C13 2.579
O19: P4 2.748

Double bonds: C2=C5, P4=O19
Aromatic bonds: C6:O11, C6:C16, O11:C17, C13:C16, C13:C17

C5=C2 Z: O10 and C17 on the same side

SMILES: O=P(O)(O)O/C=C\c1ccco1

Atoms in the order of the SMILES: O19, P4, O3, O9, O10, C5, C2, C17, C13, C16, C6, O11


Positions:
H1 -2.926 2.139 5.428
H2 2.453 1.974 3.060
H3 -5.678 4.143 0.613
H4 -7.142 3.239 -2.281
C5 -0.719 -1.551 -0.844
H6 -1.388 -0.670 4.471
C7 -0.091 2.109 -4.800
O8 -0.112 2.805 -2.217
H9 0.718 4.525 4.326
H10 0.653 3.728 -5.821
H11 -1.989 1.682 -5.475
H12 1.782 4.661 1.169
H13 6.649 -3.931 0.551
H14 3.221 -0.499 -0.944
O15 -4.093 1.157 -1.395
H16 1.475 -4.193 3.141
C17 2.971 -3.100 2.232
C18 -1.540 1.219 -0.633
N19 -1.380 2.388 1.834
H20 -1.898 -2.666 0.429
H21 1.135 0.484 -5.140
H22 5.126 -6.739 1.563
H23 -1.221 -2.172 -2.745
H24 -4.358 0.166 3.148
C25 4.826 -4.847 0.818
C26 3.138 -4.555 -1.539
C27 2.056 -2.103 -0.370
C28 1.037 3.420 2.617
H29 -4.261 4.978 -2.301
C30 -5.349 3.528 -1.323
H31 3.741 -1.764 3.588
H32 1.687 -6.020 -1.587
H33 4.032 -4.434 -3.388
C34 -2.561 0.913 3.816

Bonds of each atom but hydrogen, with their lengths:
C5: C18 2.897, H20 2.062, H23 2.062, C27 2.869
C7: O8 2.675, H10 2.054, H11 2.059, H21 2.064
O8: C7 2.675, C18 2.658
O15: C18 2.665, C30 2.684
C17: H16 2.064, C25 2.914, C27 2.933, H31 2.053
C18: C5 2.897, O8 2.658, O15 2.665, N19 2.735
N19: C18 2.735, C28 2.742, C34 2.738
C25: H13 2.058, C17 2.914, H22 2.055, C26 2.914
C26: C25 2.914, C27 2.924, H32 2.063, H33 2.057
C27: C5 2.869, H14 2.064, C17 2.933, C26 2.924
C28: H2 2.072, H9 2.060, H12 2.047, N19 2.742
C30: H3 2.058, H4 2.053, O15 2.684, H29 2.060
C34: H1 2.058, H6 2.076, N19 2.738, H24 2.058

SMILES: COC(CC1CCC1)(OC)N(C)C

Atoms in the order of the SMILES: C7, O8, C18, C5, C27, C17, C25, C26, O15, C30, N19, C34, C28